# Reaction enthalpies from bond strengths (calculated, gas phase, 298.15 K, bond dissociation enthalpies in kcal/mol, ±0.6 kcal/mol)

COCN1C(=O)CC(=O)NC1=O + Cl -> O=C1CC(=O)N(CCl)C(=O)N1 + CO
Broken: C-O in COCN1C(=O)CC(=O)NC1=O 83.5, Cl-H in Cl 103.0
Formed: C-Cl in O=C1CC(=O)N(CCl)C(=O)N1 78.9, O-H in CO 104.7
ΔH = 186.5 - 183.6 = 2.9 kcal/mol